**Conformers, computed (gas phase, atoms numbered as in the SMILES, hydrogens last, ±0.004 eV)**

C=C/C=C(/S)C(=O)Cc1ccccc1

| conformer | shape | energy above the lowest (eV) |
| --- | --- | --- |
| 1 | C1-C2-C3-C4 -179°; C3-C4-S5-H19 0°; C3-C4-C6-O7 -37°; C4-C6-C8-C9 -70°; C6-C8-C9-C10 -62° | 0.000 |
| 2 | C1-C2-C3-C4 -179°; C3-C4-S5-H19 4°; C3-C4-C6-O7 -37°; C4-C6-C8-C9 -74°; C6-C8-C9-C10 108° | 0.000 |
| 3 | C1-C2-C3-C4 -175°; C3-C4-S5-H19 154°; C3-C4-C6-O7 -131°; C4-C6-C8-C9 72°; C6-C8-C9-C10 78° | 0.013 |
| 4 | C1-C2-C3-C4 -176°; C3-C4-S5-H19 157°; C3-C4-C6-O7 -129°; C4-C6-C8-C9 75°; C6-C8-C9-C10 79° | 0.014 |

C#Cc1cc2c(c(C(F)(F)F)c1C=C)NC[C@@H]2[P@@](C)CCl

| conformer | shape | energy above the lowest (eV) |
| --- | --- | --- |
| 1 | C6-C7-C8-F9 101°; C7-C12-C13-C14 62°; C16-C17-P18-C19 80°; C17-P18-C20-Cl21 -50° | 0.000 |
| 2 | C6-C7-C8-F9 13°; C7-C12-C13-C14 -69°; C16-C17-P18-C19 80°; C17-P18-C20-Cl21 -49° | 0.014 |
| 3 | C6-C7-C8-F9 103°; C7-C12-C13-C14 65°; C16-C17-P18-C19 -172°; C17-P18-C20-Cl21 -173° | 0.060 |
| 4 | C6-C7-C8-F9 134°; C7-C12-C13-C14 -67°; C16-C17-P18-C19 -173°; C17-P18-C20-Cl21 -172° | 0.075 |
| 5 | C6-C7-C8-F9 137°; C7-C12-C13-C14 -64°; C16-C17-P18-C19 -41°; C17-P18-C20-Cl21 -58° | 0.093 |